Computed conformers (gas phase, atoms numbered as in the SMILES, hydrogens last, ±0.4 kJ/mol)

**N[C@H]1CC[C@H](O)C1=O**

| conformer | shape | relative energy (kJ/mol) |
| --- | --- | --- |
| 1 | H9-N1-C2-C3 -163°; C4-C5-O6-H17 -153° | 0.00 |
| 2 | H9-N1-C2-C3 -178°; C4-C5-O6-H17 -147° | 0.00 |
| 3 | H9-N1-C2-C3 67°; C4-C5-O6-H17 -169° | 7.97 |
| 4 | H9-N1-C2-C3 -52°; C4-C5-O6-H17 -145°; hydrogen bond O6-H···O8 2.29 Å | 10.38 |
| 5 | H9-N1-C2-C3 -52°; C4-C5-O6-H17 -168° | 11.39 |

**COC(=O)c1ccc2ccc(C#N)cc2n1**

| conformer | shape | relative energy (kJ/mol) |
| --- | --- | --- |
| 1 | C1-O2-C3-O4 0°; O2-C3-C5-C6 180° | 0.00 |
| 2 | C1-O2-C3-O4 0°; O2-C3-C5-C6 -9° | 6.75 |
| 3 | C1-O2-C3-O4 -167°; O2-C3-C5-C6 -149° | 31.86 |

**C=C[C@H](CC#N)C[C@@H](C#CC)C=C**

| conformer | shape | relative energy (kJ/mol) |
| --- | --- | --- |
| 1 | C1-C2-C3-C4 6°; C2-C3-C4-C5 -74°; C2-C3-C7-C8 -177°; C3-C7-C8-C9 54°; C7-C8-C12-C13 -121° | 0.00 |
| 2 | C1-C2-C3-C4 -120°; C2-C3-C4-C5 -67°; C2-C3-C7-C8 177°; C3-C7-C8-C9 51°; C7-C8-C12-C13 4° | 2.93 |
| 3 | C1-C2-C3-C4 5°; C2-C3-C4-C5 -73°; C2-C3-C7-C8 -178°; C3-C7-C8-C9 52°; C7-C8-C12-C13 4° | 5.39 |
| 4 | C1-C2-C3-C4 -118°; C2-C3-C4-C5 175°; C2-C3-C7-C8 -69°; C3-C7-C8-C9 165°; C7-C8-C12-C13 -11° | 5.74 |
| 5 | C1-C2-C3-C4 -116°; C2-C3-C4-C5 60°; C2-C3-C7-C8 179°; C3-C7-C8-C9 50°; C7-C8-C12-C13 3° | 7.89 |

**C[C@H](c1nnn[nH]1)[C@H]1CN([Si](C)(C)C)C[C@@]1(N)N[C@@H]1CCNC1**

| conformer | shape | relative energy (kJ/mol) |
| --- | --- | --- |
| 1 | C1-C2-C3-N4 -8°; C1-C2-C8-C9 83°; C9-N10-Si11-C12 161°; C15-C16-N17-H43 -55°; C15-C16-N18-C19 -78°; hydrogen bond N7-H···N18 1.99 Å | 0.00 |
| 2 | C1-C2-C3-N4 -5°; C1-C2-C8-C9 83°; C9-N10-Si11-C12 43°; C15-C16-N17-H43 -173°; C15-C16-N18-C19 -84°; hydrogen bond N7-H···N18 1.98 Å | 1.62 |
| 3 | C1-C2-C3-N4 112°; C1-C2-C8-C9 -55°; C9-N10-Si11-C12 -73°; C15-C16-N17-H43 61°; C15-C16-N18-C19 -56°; hydrogen bond N7-H···N18 2.03 Å | 6.22 |
| 4 | C1-C2-C3-N4 -12°; C1-C2-C8-C9 74°; C9-N10-Si11-C12 -67°; C15-C16-N17-H43 -175°; C15-C16-N18-C19 37°; hydrogen bond N7-H···N18 2.05 Å | 9.49 |
| 5 | C1-C2-C3-N4 -82°; C1-C2-C8-C9 180°; C9-N10-Si11-C12 48°; C15-C16-N17-H43 -172°; C15-C16-N18-C19 -76° | 14.07 |

**C[C@H](c1nnn[nH]1)[C@@H]1CN([Si](C)(C)C)C[C@]1(N)N[C@@H]1CCNC1**

| conformer | shape | relative energy (kJ/mol) |
| --- | --- | --- |
| 1 | C1-C2-C3-N4 -10°; C1-C2-C8-C9 -50°; C9-N10-Si11-C12 51°; C15-C16-N17-H43 174°; C15-C16-N18-C19 59°; hydrogen bond N7-H···N18 1.98 Å | 0.00 |
| 2 | C1-C2-C3-N4 41°; C1-C2-C8-C9 -45°; C9-N10-Si11-C12 -42°; C15-C16-N17-H43 -132°; C15-C16-N18-C19 40°; hydrogen bond N7-H···N17 1.87 Å | 2.46 |
| 3 | C1-C2-C3-N4 -77°; C1-C2-C8-C9 -60°; C9-N10-Si11-C12 -43°; C15-C16-N17-H43 -63°; C15-C16-N18-C19 71° | 4.23 |
| 4 | C1-C2-C3-N4 -11°; C1-C2-C8-C9 -49°; C9-N10-Si11-C12 75°; C15-C16-N17-H43 48°; C15-C16-N18-C19 63°; hydrogen bond N7-H···N18 2.02 Å | 7.22 |
| 5 | C1-C2-C3-N4 141°; C1-C2-C8-C9 -57°; C9-N10-Si11-C12 68°; C15-C16-N17-H43 -173°; C15-C16-N18-C19 -55° | 10.07 |

**N#C/C=C(/CF)C1CC1**

| conformer | shape | relative energy (kJ/mol) |
| --- | --- | --- |
| 1 | C3-C4-C5-F6 2°; C3-C4-C7-C8 111° | 0.00 |
| 2 | C3-C4-C5-F6 0°; C3-C4-C7-C8 36° | 0.06 |
| 3 | C3-C4-C5-F6 -122°; C3-C4-C7-C8 104° | 6.94 |